Computed forces (±0.00018 hartree/bohr), one bond to hydrogen stretched or pressed. Atoms in the order of the SMILES, hydrogens last

molecule                        bond     relaxed length (bohr)  length (bohr)  force on H, away from its neighbour (hartree/bohr)  energy above the relaxed shape (hartree)
Cc1ccc([C@H](O)CC(=O)CF)cc1     C4–H19   2.041                  2.652          -0.0942                                             0.0387
COC(=O)C1=CCCC1                 C1–H11   2.054                  2.465          -0.0777                                             0.0196
CN(C)/C=C/[C@H]1C[C@@H]1C(N)=O  C3–H17   2.057                  2.467          -0.0766                                             0.0193
CN(C)c1ncccc1C(N)=O             C3–H18   2.069                  1.821          0.1202                                              0.0131
c1cn(C2CC2)nn1                  C2–H10   2.028                  1.784          0.1362                                              0.0147
Cc1ccc(/C=C/C=C\C=C/CO)cc1      O13–H29  1.813                  2.358          -0.1117                                             0.0424
C=C(C)[C@H](O)CC(=O)CCF         C3–H16   2.062                  2.475          -0.0754                                             0.0191